Distorted molecules, computed positions (Å) and forces (eV/Å, ±0.009). Atoms in the order of the SMILES, hydrogens last

C#CC[C@H]1C=C[C@@H](CC#N)C=C1

Energy above the relaxed shape: 6.878 eV

23
positions, forces
C 1.853 2.218 3.025 -0.814 -2.328 -4.826
C 1.690 1.722 1.937 0.518 -0.263 -1.632
C 1.573 1.170 0.512 1.048 2.712 0.630
C 0.130 1.466 -0.006 0.682 -3.867 1.097
C 0.046 0.996 -1.438 -3.385 -3.454 2.819
C -0.637 -0.095 -1.851 0.200 0.101 -1.054
C -1.350 -0.981 -0.936 -2.932 -1.587 -0.726
C -0.675 -2.457 -0.907 -20.897 3.481 -8.873
C 0.384 -2.530 -0.491 32.239 -0.504 13.179
N 1.564 -2.487 0.058 -8.805 -0.388 -4.192
C -1.508 -0.541 0.416 3.152 5.832 5.396
C -0.673 0.674 1.011 -4.381 -6.036 -6.635
H 1.989 2.644 3.878 0.687 2.228 4.702
H 2.226 1.770 -0.195 -0.068 -0.735 1.125
H 1.918 0.122 0.543 -0.769 0.338 -0.460
H -0.202 2.446 0.080 0.251 2.174 0.156
H 0.606 1.362 -2.151 2.908 2.769 -3.188
H -0.679 -0.476 -2.928 0.481 0.989 1.472
H -2.473 -1.196 -1.254 2.190 0.222 -0.088
H -1.310 -2.946 -0.286 -2.407 -1.825 1.768
H -0.796 -2.876 -1.851 -0.403 -0.758 -2.015
H -2.188 -1.037 1.143 0.673 0.159 -0.780
H -0.797 0.927 1.995 -0.167 0.741 2.123

C[C@@H](N)C(=O)NCc1ccc(Cl)cc1

Energy above the relaxed shape: 0.689 eV

27
positions, forces
C 0.926 -3.601 -1.432 -0.002 -0.003 -0.001
C 0.196 -2.756 -0.399 -0.001 0.009 0.004
N 0.953 -2.741 0.854 0.011 -0.025 0.013
C 0.025 -1.348 -0.961 0.012 -0.031 0.003
O -0.817 -1.113 -1.815 -0.017 -0.001 -0.024
N 0.890 -0.433 -0.482 0.017 0.027 -0.001
C 0.860 0.951 -0.914 -0.044 -0.044 0.014
C -0.017 1.814 -0.044 -0.349 0.223 0.239
C 0.533 2.741 0.836 0.064 -0.013 -0.021
C -0.276 3.518 1.658 -0.260 -0.236 -0.224
C -1.651 3.356 1.591 -2.038 -1.108 -0.973
Cl -2.673 4.314 2.612 0.031 0.242 0.235
C -2.355 2.427 0.715 11.345 1.031 0.336
C -1.406 1.673 -0.096 -2.311 0.615 0.746
H 0.961 -4.643 -1.115 0.003 -0.003 0.002
H 0.411 -3.546 -2.388 -0.001 0.002 -0.005
H 1.947 -3.240 -1.558 0.000 0.003 0.000
H -0.818 -3.144 -0.279 -0.004 -0.003 -0.003
H 0.350 -2.530 1.637 -0.004 0.009 0.002
H 1.355 -3.652 1.029 -0.005 0.012 -0.005
H 1.487 -0.739 0.271 0.002 -0.003 -0.003
H 1.880 1.335 -0.911 -0.018 0.009 0.007
H 0.492 0.954 -1.937 -0.005 0.000 -0.024
H 1.607 2.864 0.882 0.003 0.001 0.002
H 0.149 4.239 2.340 -0.064 -0.002 0.006
H -3.301 2.336 0.681 -6.532 -0.622 -0.225
H -1.836 0.953 -0.781 0.164 -0.090 -0.104